**Calculated conformers (isolated molecules, atoms numbered as in the SMILES, hydrogens last, ±0.4 kJ/mol)**

C#CCCB[C@H]1CO1

conformer	shape	energy above the lowest (kJ/mol)
1	C2-C3-C4-B5 -62°; C3-C4-B5-C6 -7°; C4-B5-C6-C7 131°	0.0
2	C2-C3-C4-B5 175°; C3-C4-B5-C6 161°; C4-B5-C6-C7 -60°	0.3
3	C2-C3-C4-B5 63°; C3-C4-B5-C6 -152°; C4-B5-C6-C7 129°	0.8
4	C2-C3-C4-B5 63°; C3-C4-B5-C6 176°; C4-B5-C6-C7 -60°	0.8
5	C2-C3-C4-B5 -63°; C3-C4-B5-C6 -173°; C4-B5-C6-C7 130°	3.9

CN(C)c1ccccc1Oc1cnncn1

conformer	shape	energy above the lowest (kJ/mol)
1	C1-N2-C4-C5 -16°; C8-C9-O10-C11 110°; C9-O10-C11-C12 169°	0.0
2	C1-N2-C4-C5 -14°; C8-C9-O10-C11 116°; C9-O10-C11-C12 -14°	1.9
3	C1-N2-C4-C5 -115°; C8-C9-O10-C11 65°; C9-O10-C11-C12 -173°	8.7

N#CC[C@@H]1[C@@H]2CCC[C@H]12

conformer	shape	energy above the lowest (kJ/mol)
1	C2-C3-C4-C5 -56°	0.0
2	C2-C3-C4-C5 -70°	0.1
3	C2-C3-C4-C5 39°	17.3

CS(=O)(=O)O/C=C/CBr

conformer	shape	energy above the lowest (kJ/mol)
1	C1-S2-O5-C6 80°; S2-O5-C6-C7 -150°; C6-C7-C8-Br9 -114°	0.0
2	C1-S2-O5-C6 158°; S2-O5-C6-C7 150°; C6-C7-C8-Br9 -113°	4.8
3	C1-S2-O5-C6 -67°; S2-O5-C6-C7 -16°; C6-C7-C8-Br9 -110°	7.4
4	C1-S2-O5-C6 -179°; S2-O5-C6-C7 -4°; C6-C7-C8-Br9 113°	10.5

N#C[C@H]1S[C@H](Br)C[C@@]1(F)CCO

conformer	shape	energy above the lowest (kJ/mol)
1	C7-C8-C10-C11 -176°; C8-C10-C11-O12 -64°; C10-C11-O12-H21 -66°	0.0
2	C7-C8-C10-C11 -66°; C8-C10-C11-O12 72°; C10-C11-O12-H21 180°	5.6
3	C7-C8-C10-C11 -66°; C8-C10-C11-O12 -75°; C10-C11-O12-H21 57°	9.0
4	C7-C8-C10-C11 179°; C8-C10-C11-O12 175°; C10-C11-O12-H21 178°	10.3
5	C7-C8-C10-C11 -179°; C8-C10-C11-O12 177°; C10-C11-O12-H21 71°	10.3

N#C[C@H]1S[C@@H](Br)C[C@]1(F)CCO

conformer	shape	energy above the lowest (kJ/mol)
1	C7-C8-C10-C11 -177°; C8-C10-C11-O12 78°; C10-C11-O12-H21 -143°	0.0
2	C7-C8-C10-C11 52°; C8-C10-C11-O12 -80°; C10-C11-O12-H21 -179°	3.0
3	C7-C8-C10-C11 63°; C8-C10-C11-O12 -73°; C10-C11-O12-H21 -179°	3.3
4	C7-C8-C10-C11 171°; C8-C10-C11-O12 72°; C10-C11-O12-H21 -178°	4.0
5	C7-C8-C10-C11 -42°; C8-C10-C11-O12 -58°; C10-C11-O12-H21 -172°	4.9